## Electron affinities of radicals (computed, gas phase, 298.15 K, from a machine-learned potential, ±2 kJ/mol)

radical: anion; electron affinity (kJ/mol)
COC(=O)C1C(=O)NC(=O)C1C[NH]: COC(=O)C1C(=O)NC(=O)C1C[NH-]; 152.3
COC(=O)C1[C](CN)C(=O)NC1=O: COC(=O)C1C(=O)NC(=O)[C-]1CN; 227.7
COC(=O)[C]1C(=O)NC(=O)C1CN: COC(=O)[C-]1C(=O)NC(=O)C1CN; 300.8
COC(=O)C1C(=O)[N]C(=O)C1CN: COC(=O)C1C(=O)[N-]C(=O)C1CN; 418.8